Heats of reaction (calculated, gas phase, 298.15 K, machine-learned potential, ±0.03 eV):

reaction                                              heat of reaction (eV)
C=N + CC[SiH3] = N=CC[SiH3] + C                       -0.440
N=CC([SiH3])Cl + Cl = N=CC[SiH3] + ClCl               1.123
C#CCC=CCC(O)C#N = C#CCC=CCC=O + C#N                   0.624
C#CCC=CC + CC=O = C#CCC=CCC=O + C                     -0.055
NC(=O)CC(O)C(=O)F + [H][H] = NC(=O)CC(O)C(O)F         -0.553
CC(O)F + NC(=O)CCO = NC(=O)CC(O)C(O)F + C             -0.282
C=CNC(C#N)C(=O)NC + O = C=CNC(C#N)C(=O)O + CN         0.431
CC(Br)NC(C#N)C(=O)O = C=CNC(C#N)C(=O)O + Br           0.805
CCCCC(C)S(C)(=O)=O = CC(CC1CC1)S(C)(=O)=O + [H][H]    1.551
CC(C)CC(C)S(C)(=O)=O = CC(CC1CC1)S(C)(=O)=O + [H][H]  1.616
C=CC1CCCC(F)C1 = C#CC1CCCC(F)C1 + [H][H]              1.740
C#CC1CCC(Cl)C(F)C1 + Cl = C#CC1CCCC(F)C1 + ClCl       1.275